**Calculated tautomeric equilibria (gas phase, 298.15 K, ±0.4 kcal/mol)**

tautomer A	tautomer B	ΔH (A to B) (kcal/mol)	ΔG (A to B) (kcal/mol)
O=C1CC(C(=O)O)CN1	OC1=NCC(=C(O)O)C1	35.2	34.6
O=C1CC(C(=O)O)CN1	OC1=CC(=C(O)O)CN1	48.1	47.5
O=C1CC(C(=O)O)CN1	O=C(O)C1C=C(O)NC1	25.3	25.2
O=C1CC(C(=O)O)CN1	O=C1CC(=C(O)O)CN1	23.9	22.9
CC(=O)NCCCCCC(F)(F)F	C=C(O)NCCCCCC(F)(F)F	25.4	27.0
CC(=O)NCCCCCC(F)(F)F	CC(O)=NCCCCCC(F)(F)F	12.8	13.5